Electron affinities of radicals, calculated (isolated molecules, 298.15 K, ±2 kJ/mol):

radical	anion	electron affinity (kJ/mol)
[O]CC=Cc1cccc(F)c1	[O-]CC=Cc1cccc(F)c1	221